Geometry, calculated (isolated molecules, Å, at the energy minimum)

53
C20H29NO3
C -0.5519 0.0803 0.2829
H -1.9200 -1.8900 1.3772
C 2.5570 -0.4622 1.4575
H 4.0565 -1.7009 -1.4017
O -0.7368 1.3642 2.2608
H -3.4914 2.6382 -3.0839
H 2.1479 1.7396 -0.6464
C 0.3498 -3.9332 0.8233
C 0.1780 -0.1568 -1.0622
N -2.0000 -0.2116 0.1619
H -0.0820 2.0144 -1.7382
H 0.3728 0.8342 -2.9823
H -0.7864 2.2205 0.3697
H -5.1019 3.7392 -1.5533
H -2.4472 -0.4432 2.2444
H -0.1856 -0.6912 0.9544
H 3.0797 -1.1542 2.1239
C -3.5620 2.3233 -2.0519
C -2.7597 1.2843 -1.5990
H 1.0463 -4.6730 1.2300
H 1.5461 -0.3801 1.8503
C -2.5100 -0.9791 1.2950
C -4.5630 2.5044 0.1201
H 4.3703 -0.1286 -0.6586
H 1.8643 -1.0054 -1.9314
C -4.4697 2.9393 -1.1957
H -3.8168 1.1661 1.6167
C -0.2695 1.4272 0.9157
H -0.5608 -3.9424 1.4165
C -3.7480 1.4765 0.5849
C 4.0012 -1.1353 -0.4704
H 4.6625 -1.6067 0.2583
H 2.8779 -3.1226 0.7198
C 2.1080 -2.5463 0.1873
C 3.2194 0.8374 1.5624
C 2.5609 -1.0945 0.0483
C -2.8348 0.8563 -0.2700
H -1.3559 -1.2506 -1.3236
C 0.4794 1.1035 -1.9325
C 1.7208 -0.3970 -1.0321
H 4.2667 2.8373 1.7781
H 1.9911 -2.9807 -0.8131
H -3.5457 -1.2523 1.1005
H -2.0863 0.7832 -2.2792
H 2.7103 1.2235 -2.2372
O 0.8899 -2.6338 0.8934
O -0.4742 -1.2097 -1.7322
H 0.8011 1.6359 0.8969
C 1.9510 1.0656 -1.4742
H -0.5704 2.2132 2.6730
H 0.1119 -4.1984 -0.2105
H -5.2663 2.9707 0.7961
C 3.7752 1.9014 1.6802
SMILES: C#CC[C@@](C)(COC)[C@@H]1CC[C@]1(O)[C@@H](CO)N(C)c1ccccc1

36
C12H19NO3S
C -0.0230 0.7616 -0.3102
H 1.7886 -0.1534 -1.0692
H 0.4094 -1.2408 -1.0151
H -1.7358 -0.8589 -2.8452
O -0.2536 -0.9781 1.3211
H 2.7137 -0.1697 3.4539
C 0.2180 0.3591 1.1530
H -0.7790 -0.6803 3.2754
C 1.6960 -0.0876 3.0819
C -0.8402 -1.0926 -3.4098
O -1.7653 -2.6975 -1.4460
H -1.9265 -0.2560 -0.4548
C 0.0054 3.1889 0.3592
H 0.3775 -2.9088 -3.8184
H 1.1331 0.5809 3.7457
H -0.8176 4.7455 1.7879
C 0.7133 -0.2186 -1.2356
H -1.0317 -0.9317 -4.4703
H 1.6229 2.1680 -0.4800
H -2.0342 1.4165 0.1221
C -0.3933 -2.4961 -3.1806
H 0.2915 2.4607 -1.5805
C -0.4308 4.0114 1.1256
N -0.7793 -3.2864 -2.2549
C 1.6537 0.4436 1.6577
S 0.5002 0.0682 -3.0142
C -0.1764 -1.3686 2.6633
H 2.0022 1.4773 1.6470
C 0.5332 2.1778 -0.5544
H -0.5599 -2.3817 2.7266
H -1.9006 -3.3694 -0.7745
C -1.5266 0.7486 -0.5741
H -1.7335 1.0976 -1.5859
H 2.3126 -0.1595 1.0327
O 1.1351 -1.3906 3.1430
H -0.3988 1.0208 1.7778
SMILES: C#CC[C@@](C)(CSC/C=N\O)[C@@H]1CCOCO1

36
C12H19NO3S
H -0.1605 -2.4259 0.0963
C -1.0454 0.1625 0.6718
H 2.2256 -3.0030 0.0268
C -0.8042 2.7209 2.6209
O 1.7562 -0.3731 -1.7244
H 1.4880 -0.5941 0.3001
H -1.4968 -0.8250 0.6104
H -0.7578 3.6696 2.1012
H -0.3560 0.3893 -2.7105
O 2.4687 -2.5755 -1.9743
C -2.0841 -0.5342 -1.9531
C 0.8958 -0.6739 -0.6264
S -2.4169 1.3407 0.8892
C -1.0272 0.4712 -1.8549
C -0.1775 0.4267 -0.5653
H 3.4624 -0.9518 -2.6127
C 2.8486 -1.2484 -1.7688
H 1.2186 1.7683 0.4122
N 0.2925 2.3907 3.1846
C 1.6441 -3.0134 -0.9047
H 3.4110 -1.1693 -0.8258
C -2.0709 1.9381 2.5687
H 1.0677 1.0574 4.2229
O 0.1991 1.1384 3.8234
H 1.3655 -4.0398 -1.1277
H -2.9139 2.5867 2.8054
H 1.1214 1.9712 -1.3406
C 0.5416 1.7693 -0.4430
C 0.4244 -2.1159 -0.7704
H -0.1838 2.5696 -0.3036
H -2.0579 1.1078 3.2669
H -0.1988 -2.2150 -1.6571
H -1.4988 1.4543 -1.9094
H -3.7708 -2.0441 -2.0811
C -2.9811 -1.3378 -2.0173
H -0.4288 0.2075 1.5704
SMILES: C#CC[C@@](C)(CSC/C=N\O)[C@H]1CCOCO1

29
C10H14FNO2S
H -0.0611 -3.4998 -1.0478
O -2.5239 -2.5303 1.6373
C -1.7106 -1.7134 1.9814
H -2.7332 2.5149 -3.0176
C 0.6938 1.8262 -1.7264
S 0.5595 -1.2305 -1.2231
H 2.5014 1.1723 1.0998
C -0.3097 -2.6281 -0.4499
C 2.3477 1.2641 0.0287
H -1.5815 1.0105 0.5658
C 0.8658 1.3209 -0.2904
C -1.7631 2.3095 -2.6377
C -0.6682 2.0679 -2.1956
H 2.8150 0.4175 -0.4711
H -1.3796 -2.4378 -0.4832
H -1.6894 0.3221 -0.9027
N -1.3490 0.1759 0.0382
H 1.2446 2.7656 -1.7899
C -0.2118 -1.8474 1.7566
H 0.2022 0.2197 2.1706
H 2.8274 2.1824 -0.3047
H 0.1809 -2.1753 2.7246
C 0.0967 0.0080 0.0351
O 0.1195 -2.8821 0.8592
C 0.4782 -0.5263 1.4192
F 0.3075 2.2929 0.5552
H 1.5505 -0.6903 1.4834
H 1.1862 1.1223 -2.3994
H -1.9958 -0.8316 2.5841
SMILES: C#CC[C@@](C)(F)[C@]1(N)C[C@@H](C=O)OCS1

32
C12H17ClF2
C 2.4815 1.8683 1.7480
H 0.8461 -1.9017 -2.1034
F 0.9754 -1.0526 3.0316
H 2.5412 2.8631 2.1898
C 0.2145 -0.9407 1.9087
H -3.7135 -3.4059 -3.1804
H -1.3573 -1.2453 -0.0920
H 3.0485 1.1841 2.3787
Cl 1.3265 0.7679 -1.6008
C -3.0912 -2.6028 -2.8730
H -0.3736 -3.0081 -1.4702
C -0.7505 1.4908 -0.0426
C 0.8861 0.0288 0.9587
H 2.9532 1.9046 0.7657
C 0.2315 -2.1349 -1.2354
C 0.0967 0.2578 -0.3527
H 0.0698 -1.9428 1.5124
H -2.1807 0.2704 -1.8533
H 1.8596 -0.4084 0.7363
H 0.9033 -2.3937 -0.4181
C -0.6702 -0.9536 -0.8923
H 0.8195 2.9541 0.1041
C -2.3890 -1.6828 -2.5365
H -0.8968 -0.2632 -2.9256
H 0.6042 1.3648 2.6246
H -1.6013 1.1636 0.5594
C 1.0323 1.4242 1.6240
C 0.1770 2.3836 0.7749
C -1.5402 -0.5755 -2.1013
F -1.0066 -0.4816 2.3104
H -0.3714 3.0931 1.3918
H -1.1246 1.9745 -0.9416
SMILES: C#CC[C@@H](C)[C@@]1(Cl)CC[C@H](C)[C@H]1C(F)F